# Computed conformers (gas phase, atoms numbered as in the SMILES, hydrogens last, ±0.004 eV)

## C[C@H](c1ccncc1)c1ccnc(N[C@@H](N(C)C)n2cnnn2)c1

conformer: shape, energy above the lowest (eV)
- 1: C1-C2-C3-C4 155°; C1-C2-C9-C10 -87°; N12-C13-N14-C15 159°; C13-N14-C15-N16 -176°; N14-C15-N16-C17 -64°, 0.000
- 2: C1-C2-C3-C4 -16°; C1-C2-C9-C10 -79°; N12-C13-N14-C15 16°; C13-N14-C15-N16 157°; N14-C15-N16-C17 -161°, 0.017
- 3: C1-C2-C3-C4 97°; C1-C2-C9-C10 -167°; N12-C13-N14-C15 -28°; C13-N14-C15-N16 157°; N14-C15-N16-C17 54°, 0.023
- 4: C1-C2-C3-C4 -10°; C1-C2-C9-C10 -80°; N12-C13-N14-C15 -28°; C13-N14-C15-N16 152°; N14-C15-N16-C17 53°, 0.038
- 5: C1-C2-C3-C4 -15°; C1-C2-C9-C10 -84°; N12-C13-N14-C15 -164°; C13-N14-C15-N16 55°; N14-C15-N16-C17 -170°, 0.063

## C[C@H](c1ccncc1N)[C@]1(Cc2ccn[nH]2)c2oncc2C[C@H]1Br

- 1: C1-C2-C3-C4 -51°; C7-C8-N9-H32 -17°; C1-C2-C10-C11 159°; C2-C10-C11-C12 -179°; C10-C11-C12-C13 81°, 0.000
- 2: C1-C2-C3-C4 -34°; C7-C8-N9-H32 -17°; C1-C2-C10-C11 -54°; C2-C10-C11-C12 -48°; C10-C11-C12-C13 118°, 0.027
- 3: C1-C2-C3-C4 -49°; C7-C8-N9-H32 13°; C1-C2-C10-C11 56°; C2-C10-C11-C12 -170°; C10-C11-C12-C13 -103°, 0.037
- 4: C1-C2-C3-C4 -45°; C7-C8-N9-H32 -139°; C1-C2-C10-C11 -63°; C2-C10-C11-C12 -49°; C10-C11-C12-C13 116°, 0.039

## C[C@H](c1ccncc1N)[C@]1(Cc2ccn[nH]2)c2oncc2C[C@@H]1Br

- 1: C1-C2-C3-C4 -49°; C7-C8-N9-H32 18°; C1-C2-C10-C11 176°; C2-C10-C11-C12 179°; C10-C11-C12-C13 -106°, 0.000
- 2: C1-C2-C3-C4 -50°; C7-C8-N9-H32 18°; C1-C2-C10-C11 173°; C2-C10-C11-C12 174°; C10-C11-C12-C13 70°, 0.046
- 3: C1-C2-C3-C4 -61°; C7-C8-N9-H32 -143°; C1-C2-C10-C11 164°; C2-C10-C11-C12 52°; C10-C11-C12-C13 60°, 0.048

## C[C@H](c1ccncc1NO)[C@@]1(Cl)CCC[C@H]1S[C@H](O)C(=O)OC#N

- 1: C1-C2-C3-C4 -53°; C7-C8-N9-O10 -20°; C8-N9-O10-H33 120°; C1-C2-C11-Cl12 49°; C15-C16-S17-C18 -104°; hydrogen bond O19-H···O21 2.26 Å, 0.000
- 2: C1-C2-C3-C4 -54°; C7-C8-N9-O10 115°; C8-N9-O10-H33 -117°; C1-C2-C11-Cl12 54°; C15-C16-S17-C18 -96°, 0.037
- 3: C1-C2-C3-C4 136°; C7-C8-N9-O10 21°; C8-N9-O10-H33 -121°; C1-C2-C11-Cl12 64°; C15-C16-S17-C18 29°, 0.058
- 4: C1-C2-C3-C4 -51°; C7-C8-N9-O10 113°; C8-N9-O10-H33 -118°; C1-C2-C11-Cl12 59°; C15-C16-S17-C18 -104°, 0.144
- 5: C1-C2-C3-C4 -50°; C7-C8-N9-O10 108°; C8-N9-O10-H33 135°; C1-C2-C11-Cl12 57°; C15-C16-S17-C18 -71°, 0.148